**Computed enthalpies of homolysis (gas phase, 298.15 K, some bonds left out, ±2 kJ/mol)**

O=C(O)c1nc(F)cs1:

{"bond": "C-C", "radicals_formed": "O=[C]O + Fc1cs[c]n1", "enthalpy_of_homolysis_kj_per_mol": 438}
{"bond": "C-O", "radicals_formed": "O=[C]c1nc(F)cs1 + [OH]", "enthalpy_of_homolysis_kj_per_mol": 461}
{"bond": "O-H", "radicals_formed": "[O]C(=O)c1nc(F)cs1 + [H]", "enthalpy_of_homolysis_kj_per_mol": 472}
{"bond": "C-H", "radicals_formed": "O=C(O)c1nc(F)[c]s1 + [H]", "enthalpy_of_homolysis_kj_per_mol": 506}
{"bond": "C-F", "radicals_formed": "O=C(O)c1n[c]cs1 + [F]", "enthalpy_of_homolysis_kj_per_mol": 532}

N#Cc1cccc(OCC=O)c1:

{"bond": "C-O", "radicals_formed": "N#Cc1cccc([O])c1 + [CH2]C=O", "enthalpy_of_homolysis_kj_per_mol": 249}
{"bond": "C-C", "radicals_formed": "[CH2]Oc1cccc(C#N)c1 + [CH]=O", "enthalpy_of_homolysis_kj_per_mol": 330}
{"bond": "C-H", "radicals_formed": "N#Cc1cccc(O[CH]C=O)c1 + [H]", "enthalpy_of_homolysis_kj_per_mol": 360}
{"bond": "C-H", "radicals_formed": "N#Cc1cccc(OC[C]=O)c1 + [H]", "enthalpy_of_homolysis_kj_per_mol": 375}
{"bond": "C-O", "radicals_formed": "N#Cc1c[c]ccc1 + [O]CC=O", "enthalpy_of_homolysis_kj_per_mol": 425}
{"bond": "C-H", "radicals_formed": "N#Cc1cc[c]c(OCC=O)c1 + [H]", "enthalpy_of_homolysis_kj_per_mol": 474}
{"bond": "C-H", "radicals_formed": "N#Cc1c[c]cc(OCC=O)c1 + [H]", "enthalpy_of_homolysis_kj_per_mol": 475}
{"bond": "C-H", "radicals_formed": "N#Cc1[c]c(OCC=O)ccc1 + [H]", "enthalpy_of_homolysis_kj_per_mol": 480}
{"bond": "C-H", "radicals_formed": "N#Cc1[c]ccc(OCC=O)c1 + [H]", "enthalpy_of_homolysis_kj_per_mol": 484}
{"bond": "C-C", "radicals_formed": "[C]#N + O=CCOc1c[c]ccc1", "enthalpy_of_homolysis_kj_per_mol": 557}

C#Cc1ccc2nc(C(C)(C)C)[nH]c2c1:

{"bond": "C-C", "radicals_formed": "C#Cc1ccc2nc([C](C)C)[nH]c2c1 + [CH3]", "enthalpy_of_homolysis_kj_per_mol": 314}
{"bond": "N-H", "radicals_formed": "C#Cc1ccc2c(c1)[N]C(C(C)(C)C)=N2 + [H]", "enthalpy_of_homolysis_kj_per_mol": 405}
{"bond": "C-H", "radicals_formed": "C#Cc1ccc2nc(C([CH2])(C)C)[nH]c2c1 + [H]", "enthalpy_of_homolysis_kj_per_mol": 426}
{"bond": "C-C", "radicals_formed": "C#Cc1ccc2n[c][nH]c2c1 + C[C](C)C", "enthalpy_of_homolysis_kj_per_mol": 446}
{"bond": "C-H", "radicals_formed": "C#Cc1[c]cc2nc(C(C)(C)C)[nH]c2c1 + [H]", "enthalpy_of_homolysis_kj_per_mol": 478}
{"bond": "C-H", "radicals_formed": "C#Cc1[c]c2[nH]c(C(C)(C)C)nc2cc1 + [H]", "enthalpy_of_homolysis_kj_per_mol": 479}
{"bond": "C-H", "radicals_formed": "C#Cc1c[c]c2nc(C(C)(C)C)[nH]c2c1 + [H]", "enthalpy_of_homolysis_kj_per_mol": 480}
{"bond": "C-C", "radicals_formed": "[C]#C + CC(C)(C)c1nc2cc[c]cc2[nH]1", "enthalpy_of_homolysis_kj_per_mol": 588}

CS(=O)(=O)CC#CCCc1ccccc1:

{"bond": "C-S", "radicals_formed": "C[S](=O)=O + [CH2]C#CCCc1ccccc1", "enthalpy_of_homolysis_kj_per_mol": 261}
{"bond": "C-C", "radicals_formed": "[CH2]C#CCS(C)(=O)=O + [CH2]c1ccccc1", "enthalpy_of_homolysis_kj_per_mol": 292}
{"bond": "C-S", "radicals_formed": "[CH3] + O=[S](=O)CC#CCCc1ccccc1", "enthalpy_of_homolysis_kj_per_mol": 310}
{"bond": "C-H", "radicals_formed": "CS(=O)(=O)CC#C[CH]Cc1ccccc1 + [H]", "enthalpy_of_homolysis_kj_per_mol": 375}
{"bond": "C-H", "radicals_formed": "CS(=O)(=O)CC#CC[CH]c1ccccc1 + [H]", "enthalpy_of_homolysis_kj_per_mol": 376}
{"bond": "C-H", "radicals_formed": "CS(=O)(=O)[CH]C#CCCc1ccccc1 + [H]", "enthalpy_of_homolysis_kj_per_mol": 378}
{"bond": "C-H", "radicals_formed": "[CH2]S(=O)(=O)CC#CCCc1ccccc1 + [H]", "enthalpy_of_homolysis_kj_per_mol": 439}
{"bond": "C-C", "radicals_formed": "[CH2]CC#CCS(C)(=O)=O + [c]1ccccc1", "enthalpy_of_homolysis_kj_per_mol": 447}
{"bond": "C-H", "radicals_formed": "CS(=O)(=O)CC#CCCc1[c]cccc1 + [H]", "enthalpy_of_homolysis_kj_per_mol": 470}
{"bond": "C-H", "radicals_formed": "CS(=O)(=O)CC#CCCc1c[c]ccc1 + [H]", "enthalpy_of_homolysis_kj_per_mol": 471}
{"bond": "C-H", "radicals_formed": "CS(=O)(=O)CC#CCCc1cc[c]cc1 + [H]", "enthalpy_of_homolysis_kj_per_mol": 472}
{"bond": "C-C", "radicals_formed": "[CH2]S(C)(=O)=O + [C]#CCCc1ccccc1", "enthalpy_of_homolysis_kj_per_mol": 540}
{"bond": "C-C", "radicals_formed": "[C]#CCS(C)(=O)=O + [CH2]Cc1ccccc1", "enthalpy_of_homolysis_kj_per_mol": 544}

CSCC=CC(=O)C[N+](=O)[O-]:

{"bond": "C-N", "radicals_formed": "[CH2]C(=O)C=CCSC + O=[N+][O-]", "enthalpy_of_homolysis_kj_per_mol": 217}
{"bond": "C-S", "radicals_formed": "C[S] + [CH2]C=CC(=O)C[N+](=O)[O-]", "enthalpy_of_homolysis_kj_per_mol": 234}
{"bond": "C-S", "radicals_formed": "[CH3] + O=C(C=CC[S])C[N+](=O)[O-]", "enthalpy_of_homolysis_kj_per_mol": 317}
{"bond": "C-H", "radicals_formed": "CS[CH]C=CC(=O)C[N+](=O)[O-] + [H]", "enthalpy_of_homolysis_kj_per_mol": 324}
{"bond": "C-C", "radicals_formed": "CSCC=C[C]=O + [CH2][N+](=O)[O-]", "enthalpy_of_homolysis_kj_per_mol": 334}
{"bond": "C-H", "radicals_formed": "[CH2]SCC=CC(=O)C[N+](=O)[O-] + [H]", "enthalpy_of_homolysis_kj_per_mol": 397}
{"bond": "C-C", "radicals_formed": "[CH2]SC + [CH]=CC(=O)C[N+](=O)[O-]", "enthalpy_of_homolysis_kj_per_mol": 398}
{"bond": "C-H", "radicals_formed": "CSCC=CC(=O)[CH][N+](=O)[O-] + [H]", "enthalpy_of_homolysis_kj_per_mol": 403}
{"bond": "C-C", "radicals_formed": "[CH]=CCSC + O=[C]C[N+](=O)[O-]", "enthalpy_of_homolysis_kj_per_mol": 413}
{"bond": "C-H", "radicals_formed": "CSCC=[C]C(=O)C[N+](=O)[O-] + [H]", "enthalpy_of_homolysis_kj_per_mol": 452}
{"bond": "C-H", "radicals_formed": "CSC[C]=CC(=O)C[N+](=O)[O-] + [H]", "enthalpy_of_homolysis_kj_per_mol": 456}

CSCC(=O)CP(=O)(O)O:

{"bond": "C-S", "radicals_formed": "C[S] + [CH2]C(=O)CP(=O)(O)O", "enthalpy_of_homolysis_kj_per_mol": 285}
{"bond": "C-S", "radicals_formed": "[CH3] + O=C(C[S])CP(=O)(O)O", "enthalpy_of_homolysis_kj_per_mol": 320}
{"bond": "C-C", "radicals_formed": "[CH2]SC + O=[C]CP(=O)(O)O", "enthalpy_of_homolysis_kj_per_mol": 337}
{"bond": "C-H", "radicals_formed": "CS[CH]C(=O)CP(=O)(O)O + [H]", "enthalpy_of_homolysis_kj_per_mol": 353}
{"bond": "C-C", "radicals_formed": "CSC[C]=O + [CH2]P(=O)(O)O", "enthalpy_of_homolysis_kj_per_mol": 364}
{"bond": "C-P", "radicals_formed": "[CH2]C(=O)CSC + O=[P](O)O", "enthalpy_of_homolysis_kj_per_mol": 369}
{"bond": "C-H", "radicals_formed": "[CH2]SCC(=O)CP(=O)(O)O + [H]", "enthalpy_of_homolysis_kj_per_mol": 401}
{"bond": "C-H", "radicals_formed": "CSCC(=O)[CH]P(=O)(O)O + [H]", "enthalpy_of_homolysis_kj_per_mol": 405}
{"bond": "O-H", "radicals_formed": "CSCC(=O)CP([O])(=O)O + [H]", "enthalpy_of_homolysis_kj_per_mol": 484}
{"bond": "O-P", "radicals_formed": "CSCC(=O)C[P](=O)O + [OH]", "enthalpy_of_homolysis_kj_per_mol": 512}